Reaction enthalpies from bond strengths (calculated, gas phase, 298.15 K, bond dissociation enthalpies in kcal/mol, ±0.5 kcal/mol)

N#CC(CBr)C(F)F + hydrogen, [H][H] → CC(C#N)C(F)F + hydrogen bromide, Br: ΔH -17.0 kcal/mol
  broken: C-Br in N#CC(CBr)C(F)F 69.4, H-H in hydrogen, [H][H] 104.1
  formed: C-H in CC(C#N)C(F)F 103.3, Br-H in hydrogen bromide, Br 87.2